Conformers (calculated, gas phase, atoms numbered as in the SMILES, hydrogens last, machine-learned potential, ±0.004 eV)

**C1CCC[C@]23CCCC[C@H]2OCC[C@@H]3CC1**

| conformer | shape | ΔE (eV) |
| --- | --- | --- |
| 1 | C4 on C5 equatorial; C14 on C5 axial; O11 on C10 equatorial; C4 on C5 axial; C6 on C5 equatorial; C9 on C10 axial; C15 on C14 equatorial | 0.000 |
| 2 | differs in other angles | 0.028 |
| 3 | differs in other angles | 0.069 |
| 4 | differs in other angles | 0.144 |
| 5 | differs in other angles | 0.160 |

**C1CCC[C@]23CCCC[C@@H]2OCC[C@@H]3CC1**

| conformer | shape | ΔE (eV) |
| --- | --- | --- |
| 1 | C4 on C5 axial; C14 on C5 equatorial; O11 on C10 equatorial; C4 on C5 axial; C6 on C5 equatorial; C9 on C10 equatorial; C15 on C14 equatorial | 0.000 |
| 2 | differs in other angles | 0.300 |